## Enthalpies of isomers of C8H14O3, computed (isolated molecules, 298.15 K, ±0.009 eV)

isomer: enthalpy above the lowest of these (eV)
CC(C)[C@H]1COC(=O)[C@@H]1CO: 0.000
CC(C)[C@H]1COC(=O)[C@H]1CO: 0.079